Effects of one substituent (calculated, gas phase, 298.15 K, ±0.5 kcal/mol):

**Bond dissociation enthalpy**

| substituent | molecule | product | bond dissociation enthalpy (kcal/mol) |
| --- | --- | --- | --- |
| mercapto | OC(S)CF | OC(S)[CH]F + [H] | 100.4 |
| cyclobutyl | OC(CF)C1CCC1 | OC([CH]F)C1CCC1 + [H] | 101.0 |
| methyl | CC(O)CF | CC(O)[CH]F + [H] | 101.7 |
| cyano | N#CC(O)CF | N#CC(O)[CH]F + [H] | 101.8 |
| methoxy | COC(O)CF | COC(O)[CH]F + [H] | 101.9 |

**Deprotonation enthalpy**

| substituent | molecule | product | deprotonation enthalpy (kcal/mol) |
| --- | --- | --- | --- |
| 4-(trifluoromethyl)phenyl | N#CC(O)(O)Cc1ccc(C(F)(F)F)cc1 | N#CC([O-])(O)Cc1ccc(C(F)(F)F)cc1 | 334.2 |
| acetamido | CC(=O)NCC(O)(O)C#N | CC(=O)NCC([O-])(O)C#N | 336.3 |
| hydroxymethyl | N#CC(O)(O)CCO | N#CC([O-])(O)CCO | 338.4 |
| 4-aminophenyl | N#CC(O)(O)Cc1ccc(N)cc1 | N#CC([O-])(O)Cc1ccc(N)cc1 | 342.3 |
| H | CC(O)(O)C#N | CC([O-])(O)C#N | 343.5 |

| substituent | molecule | product | deprotonation enthalpy (kcal/mol) |
| --- | --- | --- | --- |
| formyl | O=CCCCCCC(F)(F)F | O=C[CH-]CCCCC(F)(F)F | 355.1 |
| acetyl | CC(=O)CCCCCC(F)(F)F | CC(=O)[CH-]CCCCC(F)(F)F | 356.4 |
| carboxy | O=C(O)CCCCCC(F)(F)F | O=C(O)[CH-]CCCCC(F)(F)F | 363.3 |
| methoxycarbonyl | COC(=O)CCCCCC(F)(F)F | COC(=O)[CH-]CCCCC(F)(F)F | 363.3 |
| cyano | N#CCCCCCC(F)(F)F | N#C[CH-]CCCCC(F)(F)F | 369.2 |